**Calculated bond lengths and angles of N[C@H](C[C@@H]1CO1)c1ccccc1 (isolated molecules, atoms numbered as in the SMILES, hydrogens last)**

bond	length (Å)
N1-C2	1.467
C2-C3	1.531
C3-C4	1.499
C4-C5	1.460
C5-O6	1.431
C2-C7	1.508
C7:C8	1.393
C8:C9	1.391
C9:C10	1.390
C10:C11	1.392
C11:C12	1.390
O6-C4	1.435
C12:C7	1.396

angle	value (degrees)
N1-C2-C3	109.2
N1-C2-C7	110.0
C3-C2-C7	110.1
C2-C3-C4	112.3
C3-C4-C5	122.0
C3-C4-O6	115.5
C5-C4-O6	59.2
C4-C5-O6	59.5
C5-O6-C4	61.3
C2-C7-C8	120.2
C2-C7-C12	120.8
C8-C7-C12	119.0
C7-C8-C9	120.7
C8-C9-C10	120.0